Calculated conformers (gas phase, atoms numbered as in the SMILES, hydrogens last, ±0.4 kJ/mol)

O=C[C@@H]1CCC[C@@H](C(F)(F)F)C1:

{"conformer": "1", "shape": "O1-C2-C3-C4 127°; C6-C7-C8-F9 61°; C2 on C3 axial; C8 on C7 equatorial", "energy_above_the_lowest_kj_per_mol": 0.0}
{"conformer": "2", "shape": "O1-C2-C3-C4 120°; C6-C7-C8-F9 64°; C2 on C3 equatorial; C8 on C7 axial", "energy_above_the_lowest_kj_per_mol": 7.1}
{"conformer": "3", "shape": "O1-C2-C3-C4 -117°; C6-C7-C8-F9 64°; C2 on C3 equatorial; C8 on C7 axial", "energy_above_the_lowest_kj_per_mol": 12.0}
{"conformer": "4", "shape": "O1-C2-C3-C4 123°; C6-C7-C8-F9 -55°", "energy_above_the_lowest_kj_per_mol": 22.8}
{"conformer": "5", "shape": "O1-C2-C3-C4 4°; C6-C7-C8-F9 -173°", "energy_above_the_lowest_kj_per_mol": 22.9}

O=C[C@@H]1CCC[C@H](C(F)(F)F)C1:

{"conformer": "1", "shape": "O1-C2-C3-C4 123°; C6-C7-C8-F9 -62°; C2 on C3 equatorial; C8 on C7 equatorial", "energy_above_the_lowest_kj_per_mol": 0.0}
{"conformer": "2", "shape": "O1-C2-C3-C4 -3°; C6-C7-C8-F9 174°", "energy_above_the_lowest_kj_per_mol": 22.8}
{"conformer": "3", "shape": "O1-C2-C3-C4 -126°; C6-C7-C8-F9 54°", "energy_above_the_lowest_kj_per_mol": 27.4}

O=C[C@@H]1CCC[C@@H](C=O)C1:

{"conformer": "1", "shape": "O1-C2-C3-C4 131°; C6-C7-C8-O9 3°; C2 on C3 axial; C8 on C7 equatorial", "energy_above_the_lowest_kj_per_mol": 0.0}
{"conformer": "2", "shape": "O1-C2-C3-C4 124°; C6-C7-C8-O9 -5°; C2 on C3 equatorial; C8 on C7 axial", "energy_above_the_lowest_kj_per_mol": 1.1}
{"conformer": "3", "shape": "O1-C2-C3-C4 -6°; C6-C7-C8-O9 3°; C2 on C3 axial; C8 on C7 equatorial", "energy_above_the_lowest_kj_per_mol": 3.8}
{"conformer": "4", "shape": "O1-C2-C3-C4 124°; C6-C7-C8-O9 5°", "energy_above_the_lowest_kj_per_mol": 21.4}

O=C[C@@H]1CCC[C@H](C=O)C1:

{"conformer": "1", "shape": "O1-C2-C3-C4 125°; C6-C7-C8-O9 1°; C2 on C3 equatorial; C8 on C7 equatorial", "energy_above_the_lowest_kj_per_mol": 0.0}
{"conformer": "2", "shape": "O1-C2-C3-C4 136°; C6-C7-C8-O9 6°; C2 on C3 axial; C8 on C7 axial", "energy_above_the_lowest_kj_per_mol": 2.4}
{"conformer": "3", "shape": "O1-C2-C3-C4 2°; C6-C7-C8-O9 122°; C2 on C3 equatorial; C8 on C7 equatorial", "energy_above_the_lowest_kj_per_mol": 2.9}
{"conformer": "4", "shape": "O1-C2-C3-C4 -11°; C6-C7-C8-O9 11°; C2 on C3 axial; C8 on C7 axial", "energy_above_the_lowest_kj_per_mol": 9.8}
{"conformer": "5", "shape": "O1-C2-C3-C4 0°; C6-C7-C8-O9 -126°", "energy_above_the_lowest_kj_per_mol": 23.7}

O=C[C@@H]1CCC[C@H](Cc2ccccc2)C1:

{"conformer": "1", "shape": "O1-C2-C3-C4 2°; C6-C7-C8-C9 175°; C7-C8-C9-C10 106°; C2 on C3 equatorial; C8 on C7 equatorial", "energy_above_the_lowest_kj_per_mol": 0.0}
{"conformer": "2", "shape": "O1-C2-C3-C4 123°; C6-C7-C8-C9 63°; C7-C8-C9-C10 74°; C2 on C3 equatorial; C8 on C7 equatorial", "energy_above_the_lowest_kj_per_mol": 0.7}
{"conformer": "3", "shape": "O1-C2-C3-C4 124°; C6-C7-C8-C9 -62°; C7-C8-C9-C10 92°; C2 on C3 equatorial; C8 on C7 equatorial", "energy_above_the_lowest_kj_per_mol": 3.2}
{"conformer": "4", "shape": "O1-C2-C3-C4 0°; C6-C7-C8-C9 -64°; C7-C8-C9-C10 88°; C2 on C3 equatorial; C8 on C7 equatorial", "energy_above_the_lowest_kj_per_mol": 3.8}

O=C[C@@H]1CCC[C@H](O)C1:

{"conformer": "1", "shape": "O1-C2-C3-C4 120°; C6-C7-O8-H19 -114°; C2 on C3 axial; O8 on C7 axial; hydrogen bond O8-H···O1 1.89 Å", "energy_above_the_lowest_kj_per_mol": 0.0}
{"conformer": "2", "shape": "O1-C2-C3-C4 -1°; C6-C7-O8-H19 54°; C2 on C3 equatorial; O8 on C7 equatorial", "energy_above_the_lowest_kj_per_mol": 2.1}
{"conformer": "3", "shape": "O1-C2-C3-C4 126°; C6-C7-O8-H19 -176°; C2 on C3 equatorial; O8 on C7 equatorial", "energy_above_the_lowest_kj_per_mol": 2.3}
{"conformer": "4", "shape": "O1-C2-C3-C4 -5°; C6-C7-O8-H19 -32°; C2 on C3 axial; O8 on C7 axial", "energy_above_the_lowest_kj_per_mol": 4.5}
{"conformer": "5", "shape": "O1-C2-C3-C4 -116°; C6-C7-O8-H19 -59°; C2 on C3 equatorial; O8 on C7 equatorial", "energy_above_the_lowest_kj_per_mol": 5.7}